Computed heats of reaction (isolated molecules, 298.15 K, ±0.7 kcal/mol)

reaction	type	ΔH (kcal/mol)
CC(=O)C=NCOC(C)=O + CN (methylamine) → CN=C(C)C=NCOC(C)=O + O (water)	imine formation with methylamine	-3.1
CC(=O)C=NCOC(C)=O + ClCl (chlorine) → CC(=O)C=NC(Cl)OC(C)=O + Cl (hydrogen chloride)	chlorination of a saturated carbon	-27.3
CC(=O)C=NCS + NO (hydroxylamine) → CC(C=NCS)=NO + O (water)	oxime formation	-14.4
CC(=O)C=NCS + C#N (hydrogen cyanide) → CC(O)(C#N)C=NCS	addition of hydrogen cyanide to the carbonyl group	-11.3
CC(=O)CC=NCC(=O)O + CO (methanol) → COC(C)(O)CC=NCC(=O)O	addition of methanol to the carbonyl group	-10.6
CC(=O)CC=NCC(=O)O + O (water) → CC(O)(O)CC=NCC(=O)O	hydration of the carbonyl group	-8.5
CC(=O)CC=NCC(N)=O + O (water) → CC(O)(O)CC=NCC(N)=O	hydration of the carbonyl group	-9.5
CC(=O)CC=NCC(N)=O + ClCl (chlorine) → CC(=O)C(Cl)C=NCC(N)=O + Cl (hydrogen chloride)	chlorination of a saturated carbon	-25.9
CC(=O)CC=NCOC(F)(F)F + O (water) → CC(O)(O)CC=NCOC(F)(F)F	hydration of the carbonyl group	-8.9
CC(=O)CC=NCOC(F)(F)F + CN (methylamine) → CN=C(C)CC=NCOC(F)(F)F + O (water)	imine formation with methylamine	-1.0
CC(=O)CN=CC#N + NO (hydroxylamine) → CC(CN=CC#N)=NO + O (water)	oxime formation	-11.1
CC(=O)CN=CC#N + CO (methanol) → COC(C)(O)CN=CC#N	addition of methanol to the carbonyl group	-12.1
CC(=O)CN=CCN + CO (methanol) → COC(C)(O)CN=CCN	addition of methanol to the carbonyl group	-12.0
CC(=O)CN=CCN + C (methane) → C=NCC(C)=O + CCN (ethylamine)	exchange of groups with methane	8.5
CC(=O)CN=CCc1ccccc1 + C (methane) → CC=O (acetaldehyde) + CCN=CCc1ccccc1	exchange of groups with methane	8.0
CC(=O)CN=CCc1ccccc1 + CO (methanol) → COC(C)(O)CN=CCc1ccccc1	addition of methanol to the carbonyl group	-9.9
CC(=O)CN=CN(C)C + NO (hydroxylamine) → CC(CN=CN(C)C)=NO + O (water)	oxime formation	-11.0
CC(=O)CN=CN(C)C + [H][H] (hydrogen) → CC(O)CN=CN(C)C	hydrogenation of the C=O bond	-16.8
CC(=O)CN=COC(C)=O + NO (hydroxylamine) → CC(=O)OC=NCC(C)=NO + O (water)	oxime formation	-11.0
CC(=O)CN=COC(C)=O + CN (methylamine) → CN=C(C)CN=COC(C)=O + O (water)	imine formation with methylamine	-0.7
CC(=O)NC=NCN + [H][H] (hydrogen) → CC(=O)NCNCN	hydrogenation of the C=N bond	-16.2
CC(=O)NC=NCN + ClCl (chlorine) → NCN=CNC(=O)CCl + Cl (hydrogen chloride)	chlorination of a saturated carbon	-25.9
CC(=O)NC=NCN(C)C + ClCl (chlorine) → CN(C)CN=CNC(=O)CCl + Cl (hydrogen chloride)	chlorination of a saturated carbon	-24.7
CC(=O)NC=NCN(C)C + ClCl (chlorine) → CC(=O)NC=NCN(C)CCl + Cl (hydrogen chloride)	chlorination of a saturated carbon	-33.1